**Reaction thermochemistry, computed (isolated molecules, 298.15 K, from a machine-learned potential, ±0.6 kcal/mol)**

{"reaction": "CN(C)CSCC#N + chlorine, ClCl ⇌ CN(C)CSC(Cl)C#N + hydrogen chloride, Cl", "delta_h_kcal_per_mol": -22.6, "delta_g_kcal_per_mol": -22.0}
{"reaction": "CN(C)CSCC#N + methane, C ⇌ hydrogen cyanide, C#N + CCSCN(C)C", "delta_h_kcal_per_mol": 8.7, "delta_g_kcal_per_mol": 8.1}